Conformers (calculated, gas phase, atoms numbered as in the SMILES, hydrogens last, machine-learned potential, ±0.4 kJ/mol)

**CC(=O)O/C=C\C=C/S**

conformer  shape                                                                      relative energy (kJ/mol)
1          C1-C2-O4-C5 -180°; C2-O4-C5-C6 180°; C5-C6-C7-C8 180°; C7-C8-S9-H17 -180°  0.0
2          C1-C2-O4-C5 -179°; C2-O4-C5-C6 -179°; C5-C6-C7-C8 -174°; C7-C8-S9-H17 10°  2.5
3          C1-C2-O4-C5 -179°; C2-O4-C5-C6 -178°; C5-C6-C7-C8 -174°; C7-C8-S9-H17 11°  4.2
4          C1-C2-O4-C5 -177°; C2-O4-C5-C6 -161°; C5-C6-C7-C8 52°; C7-C8-S9-H17 8°     11.1

**CC(=O)O/C=C\C=C\S**

conformer  shape                                                                      relative energy (kJ/mol)
1          C1-C2-O4-C5 180°; C2-O4-C5-C6 -180°; C5-C6-C7-C8 179°; C7-C8-S9-H17 0°     0.0
2          C1-C2-O4-C5 180°; C2-O4-C5-C6 -180°; C5-C6-C7-C8 -180°; C7-C8-S9-H17 178°  1.3
3          C1-C2-O4-C5 180°; C2-O4-C5-C6 -179°; C5-C6-C7-C8 -2°; C7-C8-S9-H17 0°      9.6
4          C1-C2-O4-C5 180°; C2-O4-C5-C6 177°; C5-C6-C7-C8 2°; C7-C8-S9-H17 -161°     11.1
5          C1-C2-O4-C5 -4°; C2-O4-C5-C6 148°; C5-C6-C7-C8 -179°; C7-C8-S9-H17 1°      26.1

**ClC[C@@H]1CCCCN1**

conformer  shape                                    relative energy (kJ/mol)
1          Cl1-C2-C3-C4 -176°; C2 on C3 equatorial  0.0
2          Cl1-C2-C3-C4 -67°; C2 on C3 equatorial   6.0
3          Cl1-C2-C3-C4 -178°; C2 on C3 axial       9.6
4          Cl1-C2-C3-C4 60°; C2 on C3 equatorial    12.2
5          Cl1-C2-C3-C4 -65°; C2 on C3 axial        14.6

**CNC(=O)N(B(O)OC(C)=O)c1nn[nH]n1**

conformer  shape                                                                                                                                                      relative energy (kJ/mol)
1          C1-N2-C3-O4 -4°; N2-C3-N5-B6 -172°; C3-N5-B6-O7 -7°; N5-B6-O7-H21 0°; N5-B6-O8-C9 168°; hydrogen bond N2-H···N16 2.15 Å; hydrogen bond O7-H···O4 1.75 Å    0.0
2          C1-N2-C3-O4 -4°; N2-C3-N5-B6 -160°; C3-N5-B6-O7 -175°; N5-B6-O7-H21 -179°; N5-B6-O8-C9 -179°; hydrogen bond O7-H···O11 1.87 Å                              11.7
3          C1-N2-C3-O4 4°; N2-C3-N5-B6 154°; C3-N5-B6-O7 -4°; N5-B6-O7-H21 -178°; N5-B6-O8-C9 179°; hydrogen bond N2-H···N13 2.17 Å; hydrogen bond O7-H···O11 1.89 Å  12.8
4          C1-N2-C3-O4 8°; N2-C3-N5-B6 -36°; C3-N5-B6-O7 -1°; N5-B6-O7-H21 -2°; N5-B6-O8-C9 -41°                                                                      23.1
5          C1-N2-C3-O4 -140°; N2-C3-N5-B6 43°; C3-N5-B6-O7 0°; N5-B6-O7-H21 -2°; N5-B6-O8-C9 49°                                                                      36.7

**CCCC(=O)NCCl**

conformer  shape                                                                    relative energy (kJ/mol)
1          C1-C2-C3-C4 65°; C2-C3-C4-O5 55°; C3-C4-N6-C7 171°; C4-N6-C7-Cl8 -87°    0.0
2          C1-C2-C3-C4 69°; C2-C3-C4-O5 30°; C3-C4-N6-C7 -169°; C4-N6-C7-Cl8 89°    0.2
3          C1-C2-C3-C4 -175°; C2-C3-C4-O5 44°; C3-C4-N6-C7 -171°; C4-N6-C7-Cl8 90°  2.2
4          C1-C2-C3-C4 71°; C2-C3-C4-O5 9°; C3-C4-N6-C7 13°; C4-N6-C7-Cl8 78°       7.1
5          C1-C2-C3-C4 61°; C2-C3-C4-O5 -99°; C3-C4-N6-C7 19°; C4-N6-C7-Cl8 75°     10.7

**O=C(Cc1ccsn1)[C@@H]1CCCCOC1**

conformer  shape                                                  relative energy (kJ/mol)
1          O1-C2-C3-C4 105°; C2-C3-C4-C5 -71°; O1-C2-C9-C10 89°   0.0
2          O1-C2-C3-C4 -73°; C2-C3-C4-C5 60°; O1-C2-C9-C10 115°   0.1
3          O1-C2-C3-C4 -120°; C2-C3-C4-C5 84°; O1-C2-C9-C10 79°   1.0
4          O1-C2-C3-C4 109°; C2-C3-C4-C5 -74°; O1-C2-C9-C10 110°  4.6
5          O1-C2-C3-C4 131°; C2-C3-C4-C5 122°; O1-C2-C9-C10 60°   5.3